Conformers (computed, gas phase, atoms numbered as in the SMILES, hydrogens last, from a machine-learned potential, ±0.4 kJ/mol)

CC[C@@H]1CC[C@@H](C=O)C[C@@H]1Br:

{"conformer": "1", "shape": "C1-C2-C3-C4 -179°; C5-C6-C7-O8 122°; C2 on C3 equatorial; C7 on C6 equatorial; Br11 on C10 axial", "energy_above_the_lowest_kj_per_mol": 0.00}
{"conformer": "2", "shape": "C1-C2-C3-C4 -67°; C5-C6-C7-O8 2°; C2 on C3 equatorial; C7 on C6 equatorial; Br11 on C10 axial", "energy_above_the_lowest_kj_per_mol": 3.93}
{"conformer": "3", "shape": "C1-C2-C3-C4 -68°; C5-C6-C7-O8 -120°; C2 on C3 equatorial; C7 on C6 equatorial; Br11 on C10 axial", "energy_above_the_lowest_kj_per_mol": 8.10}
{"conformer": "4", "shape": "C1-C2-C3-C4 34°; C5-C6-C7-O8 121°; C2 on C3 equatorial; C7 on C6 equatorial; Br11 on C10 axial", "energy_above_the_lowest_kj_per_mol": 14.64}
{"conformer": "5", "shape": "C1-C2-C3-C4 34°; C5-C6-C7-O8 -120°; C2 on C3 equatorial; C7 on C6 equatorial; Br11 on C10 axial", "energy_above_the_lowest_kj_per_mol": 20.05}

CC[C@@H]1CC[C@@H](CC)[C@@H](C(C)C)C1:

{"conformer": "1", "shape": "C1-C2-C3-C4 -63°; C5-C6-C7-C8 -171°; C6-C9-C10-C11 157°; C2 on C3 equatorial; C7 on C6 equatorial; C10 on C9 axial", "energy_above_the_lowest_kj_per_mol": 0.00}
{"conformer": "2", "shape": "C1-C2-C3-C4 -171°; C5-C6-C7-C8 -74°; C6-C9-C10-C11 162°; C2 on C3 equatorial; C7 on C6 equatorial; C10 on C9 axial", "energy_above_the_lowest_kj_per_mol": 0.19}
{"conformer": "3", "shape": "C1-C2-C3-C4 -174°; C5-C6-C7-C8 -173°; C6-C9-C10-C11 76°; C2 on C3 equatorial; C7 on C6 equatorial; C10 on C9 axial", "energy_above_the_lowest_kj_per_mol": 1.62}
{"conformer": "4", "shape": "C1-C2-C3-C4 -64°; C5-C6-C7-C8 -140°; C6-C9-C10-C11 178°; C2 on C3 axial; C7 on C6 axial; C10 on C9 equatorial", "energy_above_the_lowest_kj_per_mol": 2.55}
{"conformer": "5", "shape": "C1-C2-C3-C4 -174°; C5-C6-C7-C8 -64°; C6-C9-C10-C11 68°; C2 on C3 equatorial; C7 on C6 equatorial; C10 on C9 axial", "energy_above_the_lowest_kj_per_mol": 3.60}

CC[C@@H]1CC[C@@H](CC)[C@H](C(C)C)C1:

{"conformer": "1", "shape": "C1-C2-C3-C4 -174°; C5-C6-C7-C8 68°; C6-C9-C10-C11 173°; C2 on C3 equatorial; C7 on C6 equatorial; C10 on C9 equatorial", "energy_above_the_lowest_kj_per_mol": 0.00}
{"conformer": "2", "shape": "C1-C2-C3-C4 -63°; C5-C6-C7-C8 68°; C6-C9-C10-C11 -62°; C2 on C3 equatorial; C7 on C6 equatorial; C10 on C9 equatorial", "energy_above_the_lowest_kj_per_mol": 0.00}
{"conformer": "3", "shape": "C1-C2-C3-C4 -174°; C5-C6-C7-C8 -55°; C6-C9-C10-C11 -59°; C2 on C3 equatorial; C7 on C6 equatorial; C10 on C9 equatorial", "energy_above_the_lowest_kj_per_mol": 0.69}
{"conformer": "4", "shape": "C1-C2-C3-C4 63°; C5-C6-C7-C8 68°; C6-C9-C10-C11 -61°; C2 on C3 equatorial; C7 on C6 equatorial; C10 on C9 equatorial", "energy_above_the_lowest_kj_per_mol": 3.49}
{"conformer": "5", "shape": "C1-C2-C3-C4 -173°; C5-C6-C7-C8 -138°; C6-C9-C10-C11 -69°; C2 on C3 equatorial; C7 on C6 equatorial; C10 on C9 equatorial", "energy_above_the_lowest_kj_per_mol": 5.76}